# Enthalpies of isomers (calculated, isolated molecules, 298.15 K, ±0.2 kcal/mol)

## C10H8N2O3

| isomer | enthalpy above the lowest of these (kcal/mol) |
| --- | --- |
| N#Cc1ccc(/C=C\[C@H](O)[N+](=O)[O-])cc1 | 2.2 |
| N#Cc1ccc(/C=C/[C@H](O)[N+](=O)[O-])cc1 | 0.0 |

## C3H5N3O

| isomer | enthalpy above the lowest of these (kcal/mol) |
| --- | --- |
| COn1ccnn1 | 42.9 |
| CO/C=C/N=[N+]=[N-] | 37.6 |
| O=C[C@H]1CN=NN1 | 14.8 |
| [N-]=[N+]=CC(=O)CN | 7.8 |
| CC(=O)NC=[N+]=[N-] | 4.9 |
| CCC(=O)N=[N+]=[N-] | 0.0 |
| [N-]=[N+]=N/C=C/CO | 28.8 |
| C[C@H](C=O)N=[N+]=[N-] | 18.7 |

## C10H15NO3

| isomer | enthalpy above the lowest of these (kcal/mol) |
| --- | --- |
| CC(=O)NC(=O)/C=C/[C@H](O)C1CCC1 | 0.0 |
| CC(=O)NC(=O)/C=C\[C@H](O)C1CCC1 | 1.1 |